**Conformers, computed (gas phase, atoms numbered as in the SMILES, hydrogens last, from a machine-learned potential, ±0.1 kcal/mol)**

C1CC[C@@H]2S[C@@H](NC[C@@]34CCCC[C@@H]3CCSC4)C[C@H]2C1:

conformer  shape                                                                                                                                                                                                                 energy above the lowest (kcal/mol)
1          S5-C6-N7-C8 -62°; C6-N7-C8-C9 -176°; N7-C8-C9-C10 -176°                                                                                                                                                               0.00
2          S5-C6-N7-C8 -63°; C6-N7-C8-C9 -168°; N7-C8-C9-C10 54°                                                                                                                                                                 0.61
3          S5-C6-N7-C8 30°; C6-N7-C8-C9 95°; N7-C8-C9-C10 155°; S5 on C4 equatorial; C19 on C20 equatorial; C8 on C9 axial; C18 on C9 equatorial; C15 on C14 axial; C8 on C9 equatorial; C10 on C9 axial; C13 on C14 equatorial  0.84
4          S5-C6-N7-C8 -65°; C6-N7-C8-C9 -109°; N7-C8-C9-C10 59°                                                                                                                                                                 1.02
5          S5-C6-N7-C8 172°; C6-N7-C8-C9 81°; N7-C8-C9-C10 36°                                                                                                                                                                   2.59

C1CC[C@@H]2S[C@@H](NC[C@@]34CCCC[C@H]3CCSC4)C[C@@H]2C1:

conformer  shape                                                  energy above the lowest (kcal/mol)
1          S5-C6-N7-C8 -177°; C6-N7-C8-C9 156°; N7-C8-C9-C10 63°  0.00
2          S5-C6-N7-C8 -72°; C6-N7-C8-C9 177°; N7-C8-C9-C10 64°   1.09
3          S5-C6-N7-C8 -67°; C6-N7-C8-C9 178°; N7-C8-C9-C10 67°   3.04
4          S5-C6-N7-C8 -63°; C6-N7-C8-C9 178°; N7-C8-C9-C10 49°   3.36
5          S5-C6-N7-C8 180°; C6-N7-C8-C9 157°; N7-C8-C9-C10 63°   3.72